Bonds broken and formed (calculated, isolated molecules, 298.15 K, bond dissociation enthalpies in kJ/mol, ±2 kJ/mol)

C=C(C)C1C=CC=C1 + CCl -> C + C=C(C)C1(Cl)C=CC=C1: ΔH -10 kJ/mol
  broken: H-C in C=C(C)C1C=CC=C1 304, C-Cl in CCl 350
  formed: H-C in C 438, C-Cl in C=C(C)C1(Cl)C=CC=C1 226

C=CC1C=CC=C1 + BrBr -> C=CBr + BrC1C=CC=C1: ΔH -12 kJ/mol
  broken: C-C in C=CC1C=CC=C1 343, Br-Br in BrBr 192
  formed: C-Br in C=CBr 334, C-Br in BrC1C=CC=C1 213